# Calculated isomers (gas phase, 298.15 K)

## C6H13NO (±0.8 kJ/mol)

isomer: enthalpy above the lowest of these (kJ/mol)
CO[C@H]1CC[C@H]1CN: 2
CO[C@H]1CC[C@@H]1CN: 0

## C6H7ClO2 (±1.7 kJ/mol)

CC(=O)CC(=C=O)CCl: 0
CC#CC[C@H](Cl)C(=O)O: 16
CC(=O)OCC#CCCl: 67